# Conformers, calculated (isolated molecules, atoms numbered as in the SMILES, hydrogens last, ±0.004 eV)

## C=C[C@H](C[C@@H](C=C)P(C)C)c1ccc(OC)cc1

| conformer | shape | ΔE (eV) |
| --- | --- | --- |
| 1 | C1-C2-C3-C4 2°; C2-C3-C4-C5 179°; C3-C4-C5-C6 172°; C4-C5-C6-C7 -132°; C4-C5-P8-C9 176° | 0.000 |
| 2 | C1-C2-C3-C4 -115°; C2-C3-C4-C5 63°; C3-C4-C5-C6 63°; C4-C5-C6-C7 -133°; C4-C5-P8-C9 180° | 0.009 |
| 3 | C1-C2-C3-C4 -114°; C2-C3-C4-C5 -179°; C3-C4-C5-C6 171°; C4-C5-C6-C7 -132°; C4-C5-P8-C9 -85° | 0.017 |
| 4 | C1-C2-C3-C4 125°; C2-C3-C4-C5 62°; C3-C4-C5-C6 58°; C4-C5-C6-C7 -128°; C4-C5-P8-C9 168° | 0.046 |
| 5 | C1-C2-C3-C4 4°; C2-C3-C4-C5 178°; C3-C4-C5-C6 86°; C4-C5-C6-C7 -134°; C4-C5-P8-C9 173° | 0.062 |

## C=C[C@@H](C[C@@H](C=C)P(C)C)c1ccc(OC)cc1

| conformer | shape | ΔE (eV) |
| --- | --- | --- |
| 1 | C1-C2-C3-C4 -130°; C2-C3-C4-C5 -175°; C3-C4-C5-C6 64°; C4-C5-C6-C7 -124°; C4-C5-P8-C9 69° | 0.000 |
| 2 | C1-C2-C3-C4 115°; C2-C3-C4-C5 -177°; C3-C4-C5-C6 66°; C4-C5-C6-C7 -125°; C4-C5-P8-C9 171° | 0.011 |
| 3 | C1-C2-C3-C4 -8°; C2-C3-C4-C5 -71°; C3-C4-C5-C6 158°; C4-C5-C6-C7 -133°; C4-C5-P8-C9 173° | 0.084 |
| 4 | C1-C2-C3-C4 -4°; C2-C3-C4-C5 -173°; C3-C4-C5-C6 -78°; C4-C5-C6-C7 -119°; C4-C5-P8-C9 161° | 0.102 |
| 5 | C1-C2-C3-C4 -7°; C2-C3-C4-C5 -68°; C3-C4-C5-C6 137°; C4-C5-C6-C7 -127°; C4-C5-P8-C9 64° | 0.140 |

## C#Cc1nc(COCOc2nnon2)c(C)cc1CCO

| conformer | shape | ΔE (eV) |
| --- | --- | --- |
| 1 | N4-C5-C6-O7 115°; C5-C6-O7-C8 -180°; C6-O7-C8-O9 -69°; O7-C8-O9-C10 -70°; C8-O9-C10-N11 174° | 0.000 |
| 2 | N4-C5-C6-O7 98°; C5-C6-O7-C8 -54°; C6-O7-C8-O9 -62°; O7-C8-O9-C10 142°; C8-O9-C10-N11 -162° | 0.045 |
| 3 | N4-C5-C6-O7 115°; C5-C6-O7-C8 -179°; C6-O7-C8-O9 -68°; O7-C8-O9-C10 -61°; C8-O9-C10-N11 -32° | 0.051 |
| 4 | N4-C5-C6-O7 117°; C5-C6-O7-C8 173°; C6-O7-C8-O9 71°; O7-C8-O9-C10 -180°; C8-O9-C10-N11 179° | 0.087 |
| 5 | N4-C5-C6-O7 1°; C5-C6-O7-C8 -74°; C6-O7-C8-O9 -75°; O7-C8-O9-C10 177°; C8-O9-C10-N11 -177° | 0.105 |

## CO[C@H]1CSC[C@H](NNB(O)O)C1

| conformer | shape | ΔE (eV) |
| --- | --- | --- |
| 1 | C1-O2-C3-C4 67°; C6-C7-N8-N9 -63°; C7-N8-N9-B10 -116°; N8-N9-B10-O11 179°; N9-B10-O11-H25 179° | 0.000 |
| 2 | C1-O2-C3-C4 168°; C6-C7-N8-N9 -58°; C7-N8-N9-B10 99°; N8-N9-B10-O11 171°; N9-B10-O11-H25 -179°; O2 on C3 axial; N8 on C7 equatorial | 0.070 |
| 3 | C1-O2-C3-C4 -43°; C6-C7-N8-N9 73°; C7-N8-N9-B10 -117°; N8-N9-B10-O11 177°; N9-B10-O11-H25 0°; O2 on C3 axial; N8 on C7 equatorial | 0.121 |
| 4 | C1-O2-C3-C4 79°; C6-C7-N8-N9 60°; C7-N8-N9-B10 -100°; N8-N9-B10-O11 9°; N9-B10-O11-H25 180° | 0.174 |
| 5 | C1-O2-C3-C4 171°; C6-C7-N8-N9 174°; C7-N8-N9-B10 -79°; N8-N9-B10-O11 -177°; N9-B10-O11-H25 177° | 0.187 |